Deprotonation enthalpies (computed, isolated molecules, 298.15 K, from a machine-learned potential, ±2 kJ/mol):

CC(=O)Nc1ccccc1CN:

ion formed	atom	deprotonation enthalpy (kJ/mol)
CC(=O)[N-]c1ccccc1CN	N	1451
[CH2-]C(=O)Nc1ccccc1CN	C	1545

CC(=O)Nc1ccccc1Cc1ccccc1:

ion formed	atom	deprotonation enthalpy (kJ/mol)
CC(=O)[N-]c1ccccc1Cc1ccccc1	N	1448
[CH2-]C(=O)Nc1ccccc1Cc1ccccc1	C	1539

CC(=O)Nc1ccccc1F:

ion formed	atom	deprotonation enthalpy (kJ/mol)
CC(=O)[N-]c1ccccc1F	N	1456
[CH2-]C(=O)Nc1ccccc1F	C	1529

CC(=O)Nc1ccccc1N(C)C:

ion formed	atom	deprotonation enthalpy (kJ/mol)
CC(=O)[N-]c1ccccc1N(C)C	N	1471
[CH2-]C(=O)Nc1ccccc1N(C)C	C	1544